Electron affinities of radicals (calculated, isolated molecules, 298.15 K, ±1.8 kJ/mol)

radical	anion	electron affinity (kJ/mol)
[NH]c1cscn1	[NH-]c1cscn1	150.1